## Calculated enthalpies of isomers (isolated molecules, 298.15 K)

### C7H11FOS (±0.5 kcal/mol)

isomer: relative enthalpy (kcal/mol)
CS[C@H]1C[C@H](F)CCC1=O: 0.0
CS[C@H]1CCC(=O)[C@H](F)C1: 4.3
CS[C@H]1CC[C@@H](CF)C1=O: 4.7

### C4H6BrF3OS (±0.2 kcal/mol)

C[S@](=O)[C@H](Br)CC(F)(F)F: 0.0
C[S@](=O)[C@@H](Br)CC(F)(F)F: 0.3

### C6H8N2O (±0.19 kcal/mol)

N#CC/C=C/C(=O)CN: 0.0
N#CC/C=C\C(=O)CN: 1.5

### C6H7F3O2 (±0.5 kcal/mol)

CC(=O)[C@H](O)/C=C/C(F)(F)F: 0.0
CC(C)C(=O)C(=O)C(F)(F)F: 1.9
C=C/C=C\OCOC(F)(F)F: 20.4
FC(F)(F)O[C@H]1C[C@@H]1[C@H]1CO1: 36.9